A distorted molecule, computed positions (Å) and forces (eV/Å, ±0.009). Atoms in the order of the SMILES, hydrogens last

FC[C@H]1O[C@H]1C(F)(F)F

Energy above the relaxed shape: 3.306 eV

| atom | x (Å) | y (Å) | z (Å) | Fx (eV/Å) | Fy (eV/Å) | Fz (eV/Å) |
| --- | --- | --- | --- | --- | --- | --- |
| F1 | -1.984 | -0.752 | 1.920 | -1.838 | 0.482 | 2.753 |
| C2 | -0.993 | -0.792 | 1.068 | 0.992 | -4.220 | -3.392 |
| C3 | -0.705 | 0.553 | 0.550 | 1.581 | 3.315 | -1.506 |
| O4 | 0.490 | 1.294 | 0.867 | -0.397 | -0.780 | -0.508 |
| C5 | 0.347 | 0.902 | -0.574 | -5.049 | -5.337 | 12.539 |
| C6 | 1.238 | -0.064 | -0.791 | 6.159 | -3.336 | -8.225 |
| F7 | 2.411 | 0.623 | -1.131 | -0.503 | -1.562 | 1.262 |
| F8 | 0.859 | -0.498 | -2.249 | 0.380 | 0.222 | 3.027 |
| F9 | 1.486 | -1.172 | -0.155 | -0.441 | 1.293 | 0.175 |
| H10 | -1.475 | -1.375 | 0.172 | 1.166 | 0.945 | 0.966 |
| H11 | -0.163 | -1.549 | 1.413 | -1.180 | 2.205 | -0.343 |
| H12 | -1.561 | 1.279 | 0.559 | 0.535 | -1.207 | -0.096 |
| H13 | 0.205 | 1.632 | -1.086 | -1.401 | 7.982 | -6.651 |